Conformers of CCc1nn(B(O)O[P@@](CN)CNC)nc1C(=O)NC(=O)O (calculated, isolated molecules, atoms numbered as in the SMILES, hydrogens last, machine-learned potential, ±0.1 kcal/mol)

| conformer | shape | energy above the lowest (kcal/mol) |
| --- | --- | --- |
| 1 | C1-C2-C3-N4 100°; N4-N5-B6-O7 -178°; N5-B6-O7-H28 -3°; N5-B6-O8-P9 167°; B6-O8-P9-C10 90°; hydrogen bond O22-H···O18 1.71 Å | 0.00 |
| 2 | C1-C2-C3-N4 104°; N4-N5-B6-O7 -3°; N5-B6-O7-H28 0°; N5-B6-O8-P9 -78°; B6-O8-P9-C10 89°; hydrogen bond N19-H···N11 2.15 Å | 2.82 |
| 3 | C1-C2-C3-N4 -100°; N4-N5-B6-O7 174°; N5-B6-O7-H28 0°; N5-B6-O8-P9 -26°; B6-O8-P9-C10 100° | 4.89 |
| 4 | C1-C2-C3-N4 104°; N4-N5-B6-O7 -178°; N5-B6-O7-H28 179°; N5-B6-O8-P9 178°; B6-O8-P9-C10 138° | 6.38 |